Conformers of c1cnc(OC[C@@H]2CSc3ncncc32)nn1 (computed, gas phase, atoms numbered as in the SMILES, hydrogens last, machine-learned potential, ±0.4 kJ/mol):

conformer,shape,energy above the lowest (kJ/mol)
1,N3-C4-O5-C6 -180°; C4-O5-C6-C7 -81°; O5-C6-C7-C8 -62°,0.00
2,N3-C4-O5-C6 -180°; C4-O5-C6-C7 -179°; O5-C6-C7-C8 -64°,2.06
3,N3-C4-O5-C6 179°; C4-O5-C6-C7 -178°; O5-C6-C7-C8 -179°,2.83
4,N3-C4-O5-C6 -179°; C4-O5-C6-C7 179°; O5-C6-C7-C8 -59°,5.02
5,N3-C4-O5-C6 180°; C4-O5-C6-C7 -82°; O5-C6-C7-C8 -59°,5.99